Conformers of CCO[C@H]1CC[C@H](Cc2ncco2)[C@@H]1C(=O)O, calculated (gas phase, atoms numbered as in the SMILES, hydrogens last, ±0.4 kJ/mol):

{"conformer": "1", "shape": "C1-C2-O3-C4 177°; C2-O3-C4-C5 73°; C6-C7-C8-C9 64°; C7-C8-C9-N10 -109°; C7-C14-C15-O16 15°; hydrogen bond O17-H···O3 1.88 Å", "delta_e_kj_per_mol": 0.00}
{"conformer": "2", "shape": "C1-C2-O3-C4 -177°; C2-O3-C4-C5 79°; C6-C7-C8-C9 65°; C7-C8-C9-N10 89°; C7-C14-C15-O16 -83°", "delta_e_kj_per_mol": 1.68}
{"conformer": "3", "shape": "C1-C2-O3-C4 83°; C2-O3-C4-C5 84°; C6-C7-C8-C9 62°; C7-C8-C9-N10 -106°; C7-C14-C15-O16 -105°", "delta_e_kj_per_mol": 2.99}
{"conformer": "4", "shape": "C1-C2-O3-C4 -179°; C2-O3-C4-C5 168°; C6-C7-C8-C9 61°; C7-C8-C9-N10 66°; C7-C14-C15-O16 114°", "delta_e_kj_per_mol": 3.62}
{"conformer": "5", "shape": "C1-C2-O3-C4 83°; C2-O3-C4-C5 76°; C6-C7-C8-C9 61°; C7-C8-C9-N10 -113°; C7-C14-C15-O16 13°; hydrogen bond O17-H···O3 1.90 Å", "delta_e_kj_per_mol": 5.03}